Calculated electron affinities of radicals (gas phase, 298.15 K, ±2 kJ/mol):

| radical | anion | electron affinity (kJ/mol) |
| --- | --- | --- |
| [C]#C[SiH2]Cc1ccncc1 | [C-]#C[SiH2]Cc1ccncc1 | 353 |